Computed positions (Å), relaxed molecules. Atoms in the order of the SMILES, hydrogens last

## C=C[C@@H](N/C=C/CC(C)=O)c1cccs1

atom x y z
C1 -1.493 0.063 3.760
C2 -1.499 -0.894 2.836
C3 -0.807 -0.826 1.497
N4 -1.789 -1.149 0.478
C5 -1.405 -1.278 -0.849
C6 -0.152 -1.382 -1.310
C7 0.145 -1.505 -2.775
C8 0.684 -0.213 -3.370
C9 1.748 0.513 -2.586
O10 0.269 0.211 -4.426
C11 -0.074 0.470 1.259
C12 1.234 0.755 1.534
C13 1.593 2.093 1.211
C14 0.544 2.796 0.692
S15 -0.874 1.839 0.597
H16 -2.016 -0.073 4.695
H17 -0.965 0.995 3.609
H18 -2.035 -1.820 3.011
H19 -0.054 -1.621 1.474
H20 -2.685 -0.712 0.616
H21 -2.239 -1.323 -1.539
H22 0.688 -1.307 -0.631
H23 -0.743 -1.777 -3.341
H24 0.901 -2.276 -2.950
H25 2.195 1.285 -3.204
H26 2.511 -0.182 -2.234
H27 1.296 0.967 -1.703
H28 1.915 0.027 1.953
H29 2.579 2.509 1.346
H30 0.530 3.816 0.349

Double bonds: C1=C2, C5=C6, C8=O10
Aromatic bonds: C11:C12, C11:S15, C12:C13, C13:C14, C14:S15

Angles: C1–C2–C3 126°, C2–C3–N4 108°, C2–C3–C11 114°, N4–C3–C11 114°, C3–N4–C5 120°, N4–C5–C6 127°, C5–C6–C7 122°, C6–C7–C8 112°, C7–C8–C9 117°, C7–C8–O10 121°, C9–C8–O10 122°, C3–C11–C12 128°, C3–C11–S15 121°, C12–C11–S15 111°, C11–C12–C13 113°, C12–C13–C14 112°, C13–C14–S15 112°, C11–S15–C14 92°

C3 [C@@H]: H19, N4, C11 clockwise seen from C2
C5=C6 E: N4 and C7 on opposite sides

## CC(=O)O/C=C\Cc1cccs1

atom x y z
C1 2.145 3.204 0.833
C2 2.514 2.048 -0.042
O3 3.398 2.026 -0.853
O4 1.690 0.992 0.206
C5 1.872 -0.144 -0.560
C6 1.118 -1.216 -0.338
C7 0.049 -1.308 0.710
C8 -1.334 -1.239 0.128
C9 -2.303 -2.203 0.134
C10 -3.503 -1.794 -0.514
C11 -3.420 -0.522 -1.000
S12 -1.889 0.177 -0.679
H13 2.268 2.923 1.878
H14 2.778 4.051 0.598
H15 1.099 3.458 0.680
H16 2.633 -0.067 -1.319
H17 1.272 -2.066 -0.989
H18 0.187 -0.514 1.443
H19 0.135 -2.258 1.238
H20 -2.159 -3.172 0.590
H21 -4.381 -2.413 -0.612
H22 -4.171 0.038 -1.531

Double bonds: C2=O3, C5=C6
Aromatic bonds: C8:C9, C8:S12, C9:C10, C10:C11, C11:S12

Angles: C1–C2–O3 126°, C1–C2–O4 110°, O3–C2–O4 124°, C2–O4–C5 117°, O4–C5–C6 120°, C5–C6–C7 125°, C6–C7–C8 113°, C7–C8–C9 128°, C7–C8–S12 121°, C9–C8–S12 111°, C8–C9–C10 113°, C9–C10–C11 112°, C10–C11–S12 112°, C8–S12–C11 92°

C5=C6 Z: O4 and C7 on the same side

## C#CCC[SiH2]OC

atom x y z
C1 -1.518 -2.085 3.212
C2 -1.306 -1.434 2.220
C3 -1.021 -0.630 1.032
C4 0.349 0.062 1.109
Si5 0.715 1.107 -0.382
O6 0.619 0.119 -1.685
C7 0.817 0.601 -3.002
H8 -1.709 -2.662 4.082
H9 -1.060 -1.269 0.150
H10 -1.810 0.114 0.914
H11 0.395 0.691 2.002
H12 1.133 -0.689 1.220
H13 -0.274 2.203 -0.515
H14 2.061 1.718 -0.293
H15 0.689 -0.230 -3.690
H16 1.824 1.006 -3.124
H17 0.091 1.378 -3.250

Triple bond: C1#C2

Angles: C1–C2–C3 179°, C2–C3–C4 112°, C3–C4–Si5 113°, C4–Si5–O6 107°, Si5–O6–C7 122°